# Bond dissociation enthalpy by substituent, calculated (gas phase, 298.15 K, ±0.02 eV)

| substituent | molecule | product | bond dissociation enthalpy (eV) |
| --- | --- | --- | --- |
| dimethylamino | C=CC(OC(=O)CC=O)N(C)C | C=CC(O[C]=O)N(C)C + [CH2]C=O | 3.600 |
| 4-aminophenyl | C=CC(OC(=O)CC=O)c1ccc(N)cc1 | C=CC(O[C]=O)c1ccc(N)cc1 + [CH2]C=O | 3.646 |
| 2-oxopropyl | C=CC(CC(C)=O)OC(=O)CC=O | C=CC(CC(C)=O)O[C]=O + [CH2]C=O | 3.655 |
| H | C=CCOC(=O)CC=O | C=CCO[C]=O + [CH2]C=O | 3.662 |
| fluoromethyl | C=CC(CF)OC(=O)CC=O | C=CC(CF)O[C]=O + [CH2]C=O | 3.671 |
| hydroxy | C=CC(O)OC(=O)CC=O | C=CC(O)O[C]=O + [CH2]C=O | 3.678 |
| bromo | C=CC(Br)OC(=O)CC=O | C=CC(Br)O[C]=O + [CH2]C=O | 3.700 |
| methoxycarbonyl | C=CC(OC(=O)CC=O)C(=O)OC | C=CC(O[C]=O)C(=O)OC + [CH2]C=O | 3.738 |
| methylsulfonyl | C=CC(OC(=O)CC=O)S(C)(=O)=O | C=CC(O[C]=O)S(C)(=O)=O + [CH2]C=O | 3.760 |